Effects of one substituent, computed (gas phase, 298.15 K, ±0.5 kcal/mol)

**Bond dissociation enthalpy**

| substituent | molecule | product | bond dissociation enthalpy (kcal/mol) |
| --- | --- | --- | --- |
| trifluoromethoxy | COCOCOC(F)(F)F | COCO[CH]OC(F)(F)F + [H] | 99.4 |
| allyl | C=CCCOCOC | C=CC[CH]OCOC + [H] | 96.3 |
| vinyl | C=CCOCOC | C=C[CH]OCOC + [H] | 81.8 |
| bromo | COCOCBr | COCO[CH]Br + [H] | 98.2 |
| nitro | COCOC[N+](=O)[O-] | COCO[CH][N+](=O)[O-] + [H] | 94.2 |
| 4-chlorophenyl | COCOCc1ccc(Cl)cc1 | COCO[CH]c1ccc(Cl)cc1 + [H] | 83.5 |
| 4-methylphenyl | COCOCc1ccc(C)cc1 | COCO[CH]c1ccc(C)cc1 + [H] | 86.4 |
| 4-cyanophenyl | COCOCc1ccc(C#N)cc1 | COCO[CH]c1ccc(C#N)cc1 + [H] | 84.3 |
| chloro | COCOCCl | COCO[CH]Cl + [H] | 97.6 |
| fluoromethyl | COCOCCF | COCO[CH]CF + [H] | 94.5 |
| 2-furyl | COCOCc1ccco1 | COCO[CH]c1ccco1 + [H] | 84.1 |
| oxiranyl | COCOCC1CO1 | COCO[CH]C1CO1 + [H] | 93.6 |

| substituent | molecule | product | bond dissociation enthalpy (kcal/mol) |
| --- | --- | --- | --- |
| cyclopropyl | CCCS(=O)(=O)NCC1CC1 | CCCS(=O)(=O)[N]CC1CC1 + [H] | 100.2 |
| methoxycarbonyl | CCCS(=O)(=O)NCC(=O)OC | CCCS(=O)(=O)[N]CC(=O)OC + [H] | 104.9 |
| vinyl | C=CCNS(=O)(=O)CCC | C=CC[N]S(=O)(=O)CCC + [H] | 100.1 |
| amino | CCCS(=O)(=O)NCN | CCCS(=O)(=O)[N]CN + [H] | 102.5 |
| fluoro | CCCS(=O)(=O)NCF | CCCS(=O)(=O)[N]CF + [H] | 105.0 |
| aminomethyl | CCCS(=O)(=O)NCCN | CCCS(=O)(=O)[N]CCN + [H] | 102.2 |
| acetoxy | CCCS(=O)(=O)NCOC(C)=O | CCCS(=O)(=O)[N]COC(C)=O + [H] | 104.6 |
| mercapto | CCCS(=O)(=O)NCS | CCCS(=O)(=O)[N]CS + [H] | 100.2 |
| carboxy | CCCS(=O)(=O)NCC(=O)O | CCCS(=O)(=O)[N]CC(=O)O + [H] | 103.8 |
| isopropyl | CCCS(=O)(=O)NCC(C)C | CCCS(=O)(=O)[N]CC(C)C + [H] | 100.1 |
| hydroxy | CCCS(=O)(=O)NCO | CCCS(=O)(=O)[N]CO + [H] | 104.5 |
| phenyl | CCCS(=O)(=O)NCc1ccccc1 | CCCS(=O)(=O)[N]Cc1ccccc1 + [H] | 102.1 |

**Proton affinity**

| substituent | molecule | product | proton affinity (kcal/mol) |
| --- | --- | --- | --- |
| dimethylamino | COC(=O)c1ncccc1N(C)C | COC(=O)c1[nH+]cccc1N(C)C | 234.2 |
| methoxy | COC(=O)c1ncccc1OC | COC(=O)c1[nH+]cccc1OC | 230.6 |
| methoxycarbonyl | COC(=O)c1cccnc1C(=O)OC | COC(=O)c1ccc[nH+]c1C(=O)OC | 222.4 |
| H | COC(=O)c1ccccn1 | COC(=O)c1cccc[nH+]1 | 225.4 |
| ethynyl | C#Cc1cccnc1C(=O)OC | C#Cc1ccc[nH+]c1C(=O)OC | 225.4 |
| trifluoromethyl | COC(=O)c1ncccc1C(F)(F)F | COC(=O)c1[nH+]cccc1C(F)(F)F | 218.3 |
| acetyl | COC(=O)c1ncccc1C(C)=O | COC(=O)c1[nH+]cccc1C(C)=O | 222.5 |
| vinyl | C=Cc1cccnc1C(=O)OC | C=Cc1ccc[nH+]c1C(=O)OC | 228.2 |
| cyano | COC(=O)c1ncccc1C#N | COC(=O)c1[nH+]cccc1C#N | 215.8 |
| acetoxy | COC(=O)c1ncccc1OC(C)=O | COC(=O)c1[nH+]cccc1OC(C)=O | 225.7 |
| isopropyl | COC(=O)c1ncccc1C(C)C | COC(=O)c1[nH+]cccc1C(C)C | 229.7 |
| nitro | COC(=O)c1ncccc1[N+](=O)[O-] | COC(=O)c1[nH+]cccc1[N+](=O)[O-] | 212.4 |